## Computed reaction enthalpies from bond strengths (isolated molecules, 298.15 K, bond dissociation enthalpies in kcal/mol, machine-learned potential, ±0.4 kcal/mol)

O=CCC=O + S (hydrogen sulfide) -> O=CCS + C=O (formaldehyde)
Broken: C-C in O=CCC=O 74.0, S-H in S (hydrogen sulfide) 90.9
Formed: C-S in O=CCS 67.1, C-H in C=O (formaldehyde) 88.1
ΔH = 164.9 - 155.2 = 9.7 kcal/mol

C=CCC(O)O + O (water) -> C=CCO (allyl alcohol) + OCO
Broken: C-C in C=CCC(O)O 77.7, O-H in O (water) 118.6
Formed: C-O in C=CCO (allyl alcohol) 79.2, C-H in OCO 98.3
ΔH = 196.3 - 177.5 = 18.8 kcal/mol

CCC1CO1 (ethyloxirane) + BrBr (bromine) -> Br (hydrogen bromide) + CC(Br)C1CO1
Broken: H-C in CCC1CO1 (ethyloxirane) 96.7, Br-Br in BrBr (bromine) 46.0
Formed: H-Br in Br (hydrogen bromide) 87.2, C-Br in CC(Br)C1CO1 68.6
ΔH = 142.7 - 155.8 = -13.1 kcal/mol